Calculated bonds broken and formed (isolated molecules, 298.15 K, bond dissociation enthalpies in kJ/mol, ±2 kJ/mol)

C=CCSC=CCCO + BrBr → C=CCSC=CBr + OCCBr
Broken: C-C in C=CCSC=CCCO 432.2, Br-Br in BrBr 192.5
Formed: C-Br in C=CCSC=CBr 339.2, C-Br in OCCBr 302.7
ΔH = 624.7 - 641.9 = -17.2 kJ/mol

C=CCSC=CCOC + F → CF + C=CCSC=CCO
Broken: C-O in C=CCSC=CCOC 349.7, F-H in F 570.3
Formed: C-F in CF 461.5, O-H in C=CCSC=CCO 440.6
ΔH = 920.0 - 902.1 = 17.9 kJ/mol

C=CCSC=CCc1ccccc1 + CCl → C=CCSC=CC + ClCc1ccccc1
Broken: C-C in C=CCSC=CCc1ccccc1 374.5, C-Cl in CCl 349.7
Formed: C-C in C=CCSC=CC 425.9, C-Cl in ClCc1ccccc1 299.6
ΔH = 724.2 - 725.5 = -1.3 kJ/mol